Bond strengths, computed (isolated molecules, 298.15 K, ±0.5 kcal/mol)

CCc1cnc(S(C)(=O)=O)nc1

| bond | radicals formed | bond dissociation enthalpy (kcal/mol) |
| --- | --- | --- |
| C-H | CCc1[c]nc(S(C)(=O)=O)nc1 + [H] | 107.2 |
| C-C | [CH2]C + CS(=O)(=O)c1nc[c]cn1 | 105.5 |
| C-H | [CH2]S(=O)(=O)c1ncc(CC)cn1 + [H] | 105.0 |
| C-H | [CH2]Cc1cnc(S(C)(=O)=O)nc1 + [H] | 102.0 |
| C-H | C[CH]c1cnc(S(C)(=O)=O)nc1 + [H] | 87.9 |
| C-C | [CH3] + [CH2]c1cnc(S(C)(=O)=O)nc1 | 78.6 |
| C-S | CCc1cn[c]nc1 + C[S](=O)=O | 74.3 |
| C-S | CCc1cnc([S](=O)=O)nc1 + [CH3] | 73.9 |

CCc1cnc(S)nc1

| bond | radicals formed | bond dissociation enthalpy (kcal/mol) |
| --- | --- | --- |
| C-H | CCc1[c]nc(S)nc1 + [H] | 106.3 |
| C-C | [CH2]C + Sc1nc[c]cn1 | 105.0 |
| C-H | [CH2]Cc1cnc(S)nc1 + [H] | 101.9 |
| S-H | CCc1cnc([S])nc1 + [H] | 89.5 |
| C-H | C[CH]c1cnc(S)nc1 + [H] | 87.6 |
| C-S | CCc1cn[c]nc1 + [SH] | 87.2 |
| C-C | [CH3] + [CH2]c1cnc(S)nc1 | 77.8 |